## Bond lengths and angles (calculated, gas phase, atoms numbered as in the SMILES, hydrogens last)

### O=C(Nc1ccn[nH]1)[C@@]12CCOCC[C@H]1CCCN2

| bond | length (Å) |
| --- | --- |
| O1=C2 | 1.227 |
| C2-N3 | 1.353 |
| N3-C4 | 1.391 |
| C4:C5 | 1.380 |
| C5:C6 | 1.408 |
| C6:N7 | 1.328 |
| N7:N8 | 1.349 |
| C2-C9 | 1.543 |
| C9-C10 | 1.543 |
| C10-C11 | 1.524 |
| C11-O12 | 1.426 |
| O12-C13 | 1.426 |
| C13-C14 | 1.523 |
| C14-C15 | 1.530 |
| C15-C16 | 1.527 |
| C16-C17 | 1.533 |
| C17-C18 | 1.536 |
| C18-N19 | 1.455 |
| N8:C4 | 1.348 |
| C15-C9 | 1.567 |
| N19-C9 | 1.468 |

| angle | value (degrees) |
| --- | --- |
| O1-C2-N3 | 122.3 |
| O1-C2-C9 | 121.0 |
| N3-C2-C9 | 116.8 |
| C2-N3-C4 | 124.4 |
| N3-C4-C5 | 128.9 |
| N3-C4-N8 | 123.8 |
| C5-C4-N8 | 107.2 |
| C4-C5-C6 | 103.7 |
| C5-C6-N7 | 112.3 |
| C6-N7-N8 | 104.3 |
| N7-N8-C4 | 112.4 |
| C2-C9-C10 | 112.4 |
| C2-C9-C15 | 109.4 |
| C2-C9-N19 | 104.5 |

### C=CCCC(=O)/C=C\O

| bond | length (Å) |
| --- | --- |
| C1=C2 | 1.332 |
| C2-C3 | 1.498 |
| C3-C4 | 1.525 |
| C4-C5 | 1.510 |
| C5=O6 | 1.237 |
| C5-C7 | 1.449 |
| C7=C8 | 1.355 |
| C8-O9 | 1.322 |

| angle | value (degrees) |
| --- | --- |
| C1-C2-C3 | 124.0 |
| C2-C3-C4 | 112.3 |
| C3-C4-C5 | 113.9 |
| C4-C5-O6 | 120.7 |
| C4-C5-C7 | 117.9 |
| O6-C5-C7 | 121.3 |
| C5-C7-C8 | 120.3 |
| C7-C8-O9 | 124.6 |

### O=S(=O)(Nc1ccsc1)[C@@H]1CCCC[C@@H](C(F)(F)F)C1

| bond | length (Å) |
| --- | --- |
| O1=S2 | 1.426 |
| S2=O3 | 1.427 |
| S2-N4 | 1.641 |
| N4-C5 | 1.410 |
| C5:C6 | 1.426 |
| C6:C7 | 1.364 |
| C7:S8 | 1.709 |
| S8:C9 | 1.711 |
| S2-C10 | 1.795 |
| C10-C11 | 1.528 |
| C11-C12 | 1.533 |
| C12-C13 | 1.528 |
| C13-C14 | 1.525 |
| C14-C15 | 1.530 |
| C15-C16 | 1.509 |
| C16-F17 | 1.337 |
| C16-F18 | 1.350 |
| C16-F19 | 1.338 |
| C15-C20 | 1.535 |
| C9:C5 | 1.370 |
| C20-C10 | 1.531 |

| angle | value (degrees) |
| --- | --- |
| O1-S2-O3 | 121.7 |
| O1-S2-N4 | 107.8 |
| O1-S2-C10 | 107.4 |
| O3-S2-N4 | 104.2 |
| O3-S2-C10 | 107.0 |
| N4-S2-C10 | 108.0 |
| S2-N4-C5 | 126.2 |
| N4-C5-C6 | 124.6 |
| N4-C5-C9 | 122.6 |
| C6-C5-C9 | 112.8 |
| C5-C6-C7 | 111.5 |
| C6-C7-S8 | 112.4 |
| C7-S8-C9 | 91.9 |
| S8-C9-C5 | 111.4 |

### O=S(=O)(Nc1ccsc1)[C@@H]1CCCC[C@H](C(F)(F)F)C1

| bond | length (Å) |
| --- | --- |
| O1=S2 | 1.426 |
| S2=O3 | 1.429 |
| S2-N4 | 1.645 |
| N4-C5 | 1.414 |
| C5:C6 | 1.424 |
| C6:C7 | 1.365 |
| C7:S8 | 1.707 |
| S8:C9 | 1.709 |
| S2-C10 | 1.792 |
| C10-C11 | 1.536 |
| C11-C12 | 1.530 |
| C12-C13 | 1.527 |
| C13-C14 | 1.525 |
| C14-C15 | 1.530 |
| C15-C16 | 1.512 |
| C16-F17 | 1.341 |
| C16-F18 | 1.338 |
| C16-F19 | 1.342 |
| C15-C20 | 1.535 |
| C9:C5 | 1.369 |
| C20-C10 | 1.526 |

| angle | value (degrees) |
| --- | --- |
| O1-S2-O3 | 121.2 |
| O1-S2-N4 | 107.7 |
| O1-S2-C10 | 107.2 |
| O3-S2-N4 | 105.0 |
| O3-S2-C10 | 109.3 |
| N4-S2-C10 | 105.3 |
| S2-N4-C5 | 121.2 |
| N4-C5-C6 | 122.2 |
| N4-C5-C9 | 124.8 |
| C6-C5-C9 | 112.9 |
| C5-C6-C7 | 111.9 |
| C6-C7-S8 | 111.7 |
| C7-S8-C9 | 92.5 |
| S8-C9-C5 | 110.9 |